Vibrations (calculated, gas phase, harmonic):

C[C@@H]1CCC[C@@]2(S(=O)(=O)N[C@@H]3CCCN3)CCCC[C@@]2(NO)[C@@H]1C, C17H33N3O3S:

Vibrational wavenumbers, cm⁻¹: 21, 29, 51, 62, 90, 91, 126, 137, 148, 169, 189, 203, 212, 233, 249, 259, 265, 268, 284, 296, 307, 314, 333, 342, 352, 362, 374, 390, 414, 435, 442, 463, 471, 490, 504, 517, 536, 554, 577, 590, 615, 629, 645, 668, 675, 708, 763, 788, 791, 832, 845, 857, 873, 886, 896, 909, 915, 923, 934, 944, 962, 968, 970, 991, 997, 1015, 1023, 1030, 1038, 1040, 1050, 1070, 1084, 1098, 1101, 1104, 1126, 1130, 1146, 1152, 1154, 1163, 1169, 1177, 1203, 1209, 1217, 1236, 1239, 1258, 1280, 1281, 1294, 1303, 1311, 1314, 1320, 1337, 1341, 1348, 1352, 1366, 1368, 1370, 1374, 1378, 1383, 1388, 1395, 1403, 1409, 1414, 1416, 1420, 1430, 1465, 1480, 1484, 1489, 1493, 1494, 1496, 1499, 1506, 1508, 1511, 1513, 1518, 1522, 1524, 1527, 1538, 2998, 3014, 3022, 3025, 3031, 3037, 3040, 3042, 3046, 3047, 3050, 3056, 3057, 3071, 3072, 3085, 3087, 3095, 3100, 3101, 3107, 3109, 3117, 3120, 3130, 3131, 3137, 3145, 3155, 3470, 3499, 3570, 3732
Zero-point energy: 320.8 kcal/mol
Entropy at 298.15 K (vibrations below 60 cm^-1 counted as 60): 656.1 J/(mol K)
Rotational constants (GHz): 0.450, 0.161, 0.149

C[C@@H]1CCC[C@@]2(S(=O)(=O)N[C@H]3CCCN3)CCCC[C@]2(NO)[C@@H]1C, C17H33N3O3S:

Vibrational wavenumbers, cm⁻¹: 30, 33, 44, 60, 70, 109, 126, 143, 157, 162, 182, 201, 210, 214, 220, 241, 249, 258, 263, 281, 298, 300, 314, 320, 324, 333, 346, 370, 381, 405, 420, 428, 474, 500, 509, 517, 534, 556, 560, 592, 613, 626, 637, 664, 678, 716, 775, 788, 796, 802, 848, 875, 882, 888, 901, 908, 921, 927, 937, 944, 956, 964, 970, 994, 995, 1011, 1016, 1027, 1034, 1064, 1067, 1080, 1092, 1102, 1108, 1115, 1141, 1143, 1146, 1161, 1168, 1180, 1184, 1187, 1203, 1218, 1223, 1242, 1252, 1256, 1257, 1280, 1302, 1309, 1310, 1320, 1324, 1334, 1335, 1350, 1350, 1364, 1371, 1374, 1379, 1381, 1390, 1394, 1397, 1398, 1405, 1408, 1414, 1424, 1426, 1441, 1473, 1476, 1484, 1490, 1491, 1493, 1495, 1503, 1503, 1509, 1512, 1514, 1524, 1529, 1531, 1535, 2968, 2996, 3018, 3021, 3030, 3032, 3033, 3034, 3039, 3046, 3064, 3067, 3067, 3070, 3074, 3078, 3080, 3088, 3100, 3103, 3107, 3109, 3112, 3122, 3124, 3125, 3133, 3153, 3170, 3527, 3532, 3540, 3821
Zero-point energy: 320.6 kcal/mol
Entropy at 298.15 K (vibrations below 60 cm^-1 counted as 60): 666.0 J/(mol K)
Rotational constants (GHz): 0.391, 0.169, 0.144

C[C@@H]1CCC[C@@]2(S(=O)(=O)N[C@H]3CCCN3)CCCC[C@]2(NO)[C@H]1C, C17H33N3O3S:

Vibrational wavenumbers, cm⁻¹: 24, 40, 44, 59, 64, 84, 125, 128, 152, 173, 186, 200, 209, 217, 239, 250, 258, 267, 277, 286, 296, 307, 311, 328, 340, 348, 366, 374, 381, 394, 408, 434, 473, 481, 506, 516, 526, 551, 560, 578, 604, 613, 630, 673, 699, 735, 783, 792, 795, 830, 853, 873, 886, 902, 902, 906, 921, 927, 940, 947, 958, 970, 975, 988, 1000, 1017, 1018, 1019, 1034, 1054, 1068, 1077, 1091, 1109, 1110, 1118, 1134, 1137, 1142, 1144, 1158, 1164, 1176, 1195, 1217, 1219, 1226, 1239, 1244, 1252, 1258, 1269, 1297, 1303, 1309, 1312, 1322, 1331, 1341, 1348, 1354, 1358, 1366, 1373, 1380, 1382, 1387, 1391, 1392, 1403, 1405, 1408, 1418, 1422, 1426, 1441, 1473, 1478, 1486, 1487, 1492, 1494, 1500, 1501, 1503, 1511, 1512, 1513, 1519, 1530, 1532, 1532, 2973, 2991, 3011, 3013, 3022, 3026, 3031, 3036, 3042, 3050, 3060, 3065, 3072, 3076, 3080, 3088, 3095, 3095, 3101, 3103, 3106, 3112, 3113, 3119, 3121, 3133, 3133, 3138, 3146, 3508, 3529, 3542, 3817
Zero-point energy: 320.6 kcal/mol
Entropy at 298.15 K (vibrations below 60 cm^-1 counted as 60): 666.8 J/(mol K)
Rotational constants (GHz): 0.388, 0.169, 0.146